**Calculated enthalpies of isomers of C9H14N2O3 (isolated molecules, 298.15 K, machine-learned potential, ±0.2 kcal/mol)**

isomer	relative enthalpy (kcal/mol)
CC(=O)N[C@H]1CCC(=O)[C@@H](C(N)=O)C1	0.0
CC(=O)N[C@H]1CCC(=O)[C@H](C(N)=O)C1	0.4